Conformers, calculated (isolated molecules, atoms numbered as in the SMILES, hydrogens last, ±0.4 kJ/mol)

CO[C@](O)(CS(C)(=O)=O)c1ccc(F)cc1

conformer	shape	energy above the lowest (kJ/mol)
1	C1-O2-C3-O4 -54°; O2-C3-O4-H20 -72°; O2-C3-C5-S6 63°; C3-C5-S6-C7 -79°; O2-C3-C10-C11 -142°; hydrogen bond O4-H···O8 1.86 Å	0.0
2	C1-O2-C3-O4 -56°; O2-C3-O4-H20 -156°; O2-C3-C5-S6 177°; C3-C5-S6-C7 82°; O2-C3-C10-C11 -134°; hydrogen bond O4-H···O8 1.88 Å	13.2
3	C1-O2-C3-O4 -54°; O2-C3-O4-H20 -65°; O2-C3-C5-S6 57°; C3-C5-S6-C7 153°; O2-C3-C10-C11 -142°; hydrogen bond O4-H···O8 1.88 Å	14.3
4	C1-O2-C3-O4 -54°; O2-C3-O4-H20 -57°; O2-C3-C5-S6 75°; C3-C5-S6-C7 109°; O2-C3-C10-C11 -142°; hydrogen bond O4-H···O8 1.90 Å	20.4
5	C1-O2-C3-O4 52°; O2-C3-O4-H20 -161°; O2-C3-C5-S6 -180°; C3-C5-S6-C7 81°; O2-C3-C10-C11 -133°; hydrogen bond O4-H···O8 1.89 Å	21.1

C(=N/[C@H]1CC[C@H](NC[C@]23CCCC[C@H]2CCCS3)C1)/c1cnoc1

conformer	shape	energy above the lowest (kJ/mol)
1	C1-N2-C3-C4 159°; C5-C6-N7-C8 176°; C6-N7-C8-C9 -93°; N7-C8-C9-C10 180°; N2-C1-C20-C21 16°; C8 on C9 axial; S18 on C9 equatorial; C15 on C14 axial; C8 on C9 equatorial; C10 on C9 axial; C13 on C14 equatorial	0.0
2	C1-N2-C3-C4 155°; C5-C6-N7-C8 63°; C6-N7-C8-C9 167°; N7-C8-C9-C10 52°; N2-C1-C20-C21 19°; C8 on C9 axial; S18 on C9 equatorial; C15 on C14 axial; C8 on C9 equatorial; C10 on C9 axial; C13 on C14 equatorial	13.5
3	C1-N2-C3-C4 99°; C5-C6-N7-C8 68°; C6-N7-C8-C9 108°; N7-C8-C9-C10 180°; N2-C1-C20-C21 156°	14.0
4	C1-N2-C3-C4 89°; C5-C6-N7-C8 -76°; C6-N7-C8-C9 158°; N7-C8-C9-C10 53°; N2-C1-C20-C21 163°; C8 on C9 axial; S18 on C9 equatorial; C15 on C14 axial; C8 on C9 equatorial; C10 on C9 axial; C13 on C14 equatorial	15.5
5	C1-N2-C3-C4 158°; C5-C6-N7-C8 58°; C6-N7-C8-C9 80°; N7-C8-C9-C10 -72°; N2-C1-C20-C21 15°	19.4

CP(C)[C@H]1CCCN[C@@H]1NCN(Cc1cnsc1Br)C(=O)O

conformer	shape	energy above the lowest (kJ/mol)
1	C1-P2-C4-C5 158°; N8-C9-N10-C11 69°; C9-N10-C11-N12 57°; N10-C11-N12-C13 -107°; C11-N12-C13-C14 -84°; P2 on C4 equatorial; N10 on C9 equatorial	0.0
2	C1-P2-C4-C5 62°; N8-C9-N10-C11 67°; C9-N10-C11-N12 -164°; N10-C11-N12-C13 92°; C11-N12-C13-C14 -50°; P2 on C4 equatorial; N10 on C9 equatorial	5.9
3	C1-P2-C4-C5 161°; N8-C9-N10-C11 58°; C9-N10-C11-N12 52°; N10-C11-N12-C13 -112°; C11-N12-C13-C14 -80°; P2 on C4 axial; N10 on C9 axial	11.6
4	C1-P2-C4-C5 33°; N8-C9-N10-C11 -66°; C9-N10-C11-N12 -173°; N10-C11-N12-C13 104°; C11-N12-C13-C14 -74°; P2 on C4 equatorial; N10 on C9 equatorial	15.6
5	C1-P2-C4-C5 159°; N8-C9-N10-C11 74°; C9-N10-C11-N12 175°; N10-C11-N12-C13 -72°; C11-N12-C13-C14 -72°; P2 on C4 axial; N10 on C9 axial	29.5

OB(O)CO[SiH2]Br

conformer	shape	energy above the lowest (kJ/mol)
1	H8-O1-B2-O3 180°; O1-B2-O3-H9 0°; O1-B2-C4-O5 -1°; B2-C4-O5-Si6 174°; C4-O5-Si6-Br7 -63°; hydrogen bond O1-H···O5 2.18 Å	0.0
2	H8-O1-B2-O3 -180°; O1-B2-O3-H9 -180°; O1-B2-C4-O5 0°; B2-C4-O5-Si6 177°; C4-O5-Si6-Br7 62°; hydrogen bond O1-H···O5 2.18 Å	10.9
3	H8-O1-B2-O3 1°; O1-B2-O3-H9 2°; O1-B2-C4-O5 -174°; B2-C4-O5-Si6 101°; C4-O5-Si6-Br7 -58°	28.0

13
OB(O)CO[SiH2]Br conformer 1, 0.0 kJ/mol
O 1.654 1.334 0.982
B 0.730 1.553 0.015
O 0.585 2.779 -0.548
C -0.208 0.380 -0.479
O 0.142 -0.819 0.242
Si -0.709 -2.195 0.098
Br -2.776 -1.905 0.822
H 1.618 0.415 1.265
H 1.192 3.422 -0.177
H -0.097 0.210 -1.553
H -1.258 0.627 -0.301
H -0.052 -3.192 0.942
H -0.821 -2.609 -1.308

13
OB(O)CO[SiH2]Br conformer 2, 10.9 kJ/mol
O -0.595 0.372 2.365
B -0.686 1.114 1.241
O -1.202 2.367 1.353
C -0.201 0.514 -0.147
O 0.282 -0.825 0.065
Si 0.791 -1.758 -1.164
Br 2.540 -0.843 -2.156
H -0.212 -0.485 2.158
H -1.243 2.845 0.526
H 0.599 1.123 -0.580
H -1.018 0.498 -0.876
H -0.249 -1.881 -2.196
H 1.193 -3.041 -0.589

13
OB(O)CO[SiH2]Br conformer 3, 28.0 kJ/mol
O 1.514 -1.189 -1.701
B 1.094 -0.233 -0.822
O 1.252 1.106 -0.980
C 0.400 -0.775 0.491
O -0.135 0.259 1.321
Si -1.703 0.643 1.347
Br -2.428 1.235 -0.664
H 1.961 -0.866 -2.483
H 1.672 1.377 -1.797
H 1.137 -1.319 1.086
H -0.370 -1.509 0.228
H -2.536 -0.510 1.722
H -1.859 1.781 2.253

CC(C)(C)N[C@H]1CC[C@H]2OCS[C@@]2(O)[C@H](C#N)C1

conformer	shape	energy above the lowest (kJ/mol)
1	C1-C2-N5-C6 -64°; C2-N5-C6-C7 136°; S12-C13-O14-H37 -33°	0.0
2	C1-C2-N5-C6 35°; C2-N5-C6-C7 71°; S12-C13-O14-H37 -23°	2.7
3	C1-C2-N5-C6 54°; C2-N5-C6-C7 130°; S12-C13-O14-H37 48°	5.3
4	C1-C2-N5-C6 152°; C2-N5-C6-C7 71°; S12-C13-O14-H37 -41°	9.7
5	C1-C2-N5-C6 -41°; C2-N5-C6-C7 169°; S12-C13-O14-H37 48°	12.0

CC(C)(C)N[C@H]1CC[C@H]2OCS[C@@]2(O)[C@@H](C#N)C1

conformer	shape	energy above the lowest (kJ/mol)
1	C1-C2-N5-C6 173°; C2-N5-C6-C7 134°; S12-C13-O14-H37 59°	0.0
2	C1-C2-N5-C6 54°; C2-N5-C6-C7 130°; S12-C13-O14-H37 -34°	1.9
3	C1-C2-N5-C6 -38°; C2-N5-C6-C7 171°; S12-C13-O14-H37 59°	5.6
4	C1-C2-N5-C6 -63°; C2-N5-C6-C7 136°; S12-C13-O14-H37 -54°	12.0